Computed reaction thermochemistry (isolated molecules, 298.15 K, ±4 kJ/mol)

reaction	reaction enthalpy (kJ/mol)	Gibbs energy of reaction (kJ/mol)
CC(=O)c1cccc(OP(=O)(O)O)c1 + chlorine (ClCl) -> CC(=O)c1cccc(OP(=O)(O)O)c1Cl + hydrogen chloride (Cl)	-93	-89
CC(=O)c1cccc(OP(=O)(O)O)c1 + chlorine (ClCl) -> CC(=O)c1ccc(Cl)c(OP(=O)(O)O)c1 + hydrogen chloride (Cl)	-115	-111
CCc1cccc(OP(=O)(O)O)c1 + chlorine (ClCl) -> CCc1ccc(Cl)c(OP(=O)(O)O)c1 + hydrogen chloride (Cl)	-117	-113
CCc1cccc(OP(=O)(O)O)c1 + chlorine (ClCl) -> CC(Cl)c1cccc(OP(=O)(O)O)c1 + hydrogen chloride (Cl)	-125	-121
CN(C)c1cccc(OP(=O)(O)O)c1 + nitric acid (O[N+](=O)[O-]) -> CN(C)c1ccc([N+](=O)[O-])c(OP(=O)(O)O)c1 + water (O)	-131	-122
CN(C)c1cccc(OP(=O)(O)O)c1 + chlorine (ClCl) -> CN(C)c1ccc(Cl)c(OP(=O)(O)O)c1 + hydrogen chloride (Cl)	-117	-113